**Computed deprotonation enthalpies (isolated molecules, 298.15 K, ±0.5 kcal/mol)**

Sc1ccc(Br)cn1:

| ion formed | atom | deprotonation enthalpy (kcal/mol) |
| --- | --- | --- |
| [S-]c1ccc(Br)cn1 | S | 333.9 |

CC(=O)Oc1cccc(CCBr)c1:

| ion formed | atom | deprotonation enthalpy (kcal/mol) |
| --- | --- | --- |
| [CH2-]C(=O)Oc1cccc(CCBr)c1 | C | 358.1 |